Calculated reaction energies (isolated molecules, 298.15 K, machine-learned potential, ±0.9 kcal/mol):

{"reaction": "CSc1cccc(OC(C)=O)c1-c1ccc(Cl)cc1 + hydrogen chloride, Cl ⇌ CSc1cccc(OC(C)=O)c1-c1ccccc1 + chlorine, ClCl", "heat_of_reaction_kcal_per_mol": 29.5}
{"reaction": "CSc1c([N+](=O)[O-])ccc(OC(C)=O)c1F + water, O ⇌ CSc1cccc(OC(C)=O)c1F + nitric acid, O[N+](=O)[O-]", "heat_of_reaction_kcal_per_mol": 23.8}
{"reaction": "Nc1cccc(-c2ccccc2)c1CCl + hydrogen chloride, Cl ⇌ Cc1c(N)cccc1-c1ccccc1 + chlorine, ClCl", "heat_of_reaction_kcal_per_mol": 30.3}
{"reaction": "Cc1c(O)cc([N+](=O)[O-])cc1CN + water, O ⇌ Cc1c(O)cccc1CN + nitric acid, O[N+](=O)[O-]", "heat_of_reaction_kcal_per_mol": 31.2}